Heats of reaction, calculated (gas phase, 298.15 K, ±0.02 to 0.05 eV)

reaction: heat of reaction (eV); ΔG (eV)
- CC#CCN=CC=O + chlorine (ClCl) → CC#CC(Cl)N=CC=O + hydrogen chloride (Cl): -1.234; -1.207
- CC#CCN=CC=O + water (O) → CC#CCN=CC(O)O: -0.094; 0.435
- CC#CCN=CC=O + methylamine (CN) → CC#CCN=CC=NC + water (O): -0.342; -0.280
- CC#CCN=CC=O + hydrogen ([H][H]) → CC=CCN=CC=O: -1.782; -1.361
- CC#CCN=CC=O + chlorine (ClCl) → O=CC=NCC#CCCl + hydrogen chloride (Cl): -1.029; -0.990
- CC#CCN=CC=O + hydroxylamine (NO) → CC#CCN=CC=NO + water (O): -0.689; -0.619
- CC#CCN=CC=O + hydrogen cyanide (C#N) → CC#CCN=CC(O)C#N: -0.618; -0.127
- CC#CCN=CC=O + hydrogen ([H][H]) → CC#CCNCC=O: -1.012; -0.628
- ClCN(c1ccncc1)C12CCSC1CCCN2 + chlorine (ClCl) → ClCN(c1ccncc1)C12CCSC1CCC(Cl)N2 + hydrogen chloride (Cl): -1.334; -1.304
- ClCN(c1ccncc1)C12CCSC1CCCN2 + nitric acid (O[N+](=O)[O-]) → O=[N+]([O-])c1cc(N(CCl)C23CCSC2CCCN3)ccn1 + water (O): -1.095; -1.021
- ClCN(c1ccncc1)C12CCSC1CCCN2 + hydrogen peroxide (OO) → O=S1CCC2(N(CCl)c3ccncc3)NCCCC12 + water (O): -2.224; -2.147
- ClCN(c1ccncc1)C12CCSC1CCCN2 + nitric acid (O[N+](=O)[O-]) → O=[N+]([O-])c1cnccc1N(CCl)C12CCSC1CCCN2 + water (O): -1.078; -1.005
- ClCN(c1ccncc1)C12CCSC1CCCN2 + chlorine (ClCl) → ClCN(c1ccnc(Cl)c1)C12CCSC1CCCN2 + hydrogen chloride (Cl): -1.253; -1.215
- ClCN(c1ccncc1)C12CCSC1CCCN2 + chlorine (ClCl) → ClCN(c1ccncc1)C12CCSC1(Cl)CCCN2 + hydrogen chloride (Cl): -1.052; -1.012
- ClCN(c1ccncc1)C12CCSC1CCCN2 + water (O) → OCN(c1ccncc1)C12CCSC1CCCN2 + hydrogen chloride (Cl): 0.244; 0.283
- ClCN(c1ccncc1)C12CCSC1CCCN2 + chlorine (ClCl) → ClCN(c1ccncc1Cl)C12CCSC1CCCN2 + hydrogen chloride (Cl): -1.186; -1.149
- Cc1ccnn1B(O)O[Si](C)(C)C + nitric acid (O[N+](=O)[O-]) → Cc1cc([N+](=O)[O-])nn1B(O)O[Si](C)(C)C + water (O): -1.164; -1.098
- Cc1ccnn1B(O)O[Si](C)(C)C + chlorine (ClCl) → Cc1ccnn1B(O)O[Si](C)(C)CCl + hydrogen chloride (Cl): -1.081; -1.053
- Cc1ccnn1B(O)O[Si](C)(C)C + nitric acid (O[N+](=O)[O-]) → Cc1c([N+](=O)[O-])cnn1B(O)O[Si](C)(C)C + water (O): -1.223; -1.165
- Cc1ccnn1B(O)O[Si](C)(C)C + chlorine (ClCl) → C[Si](C)(C)OB(O)n1nccc1CCl + hydrogen chloride (Cl): -1.106; -1.065
- Cc1ccnn1B(O)O[Si](C)(C)C + chlorine (ClCl) → Cc1c(Cl)cnn1B(O)O[Si](C)(C)C + hydrogen chloride (Cl): -1.032; -1.005
- Cc1ccnn1B(O)O[Si](C)(C)C + chlorine (ClCl) → Cc1cc(Cl)nn1B(O)O[Si](C)(C)C + hydrogen chloride (Cl): -1.227; -1.197